Calculated tautomers (gas phase, 298.15 K, ±0.4 kcal/mol):

tautomer A	tautomer B	ΔH (A to B) (kcal/mol)	ΔG (A to B) (kcal/mol)
CC#CC=C(O)NCF	CC#CCC(=O)NCF	-15.9	-16.1
CC#CCC(O)=NCF	CC#CCC(=O)NCF	-15.3	-15.6